Reaction enthalpies from bond strengths, computed (gas phase, 298.15 K, bond dissociation enthalpies in kcal/mol, ±0.6 kcal/mol):

O=C(CCCO)NCCc1ccccc1 + hydrogen chloride (Cl) → OCCCl + CC(=O)NCCc1ccccc1
Broken: C-C in O=C(CCCO)NCCc1ccccc1 89.9, Cl-H in hydrogen chloride (Cl) 103.0
Formed: C-Cl in OCCCl 86.0, C-H in CC(=O)NCCc1ccccc1 98.4
ΔH = 192.9 - 184.4 = 8.5 kcal/mol

O=C(CCF)NCc1ccc(F)cc1 + hydrogen sulfide (S) → FCS + CC(=O)NCc1ccc(F)cc1
Broken: C-C in O=C(CCF)NCc1ccc(F)cc1 88.8, S-H in hydrogen sulfide (S) 90.9
Formed: C-S in FCS 75.8, C-H in CC(=O)NCc1ccc(F)cc1 98.5
ΔH = 179.7 - 174.3 = 5.4 kcal/mol

O=C(CCO)NCC(F)(F)F + hydrogen peroxide (OO) → ONCC(F)(F)F + O=C(O)CCO
Broken: N-C in O=C(CCO)NCC(F)(F)F 98.8, O-O in hydrogen peroxide (OO) 50.1
Formed: N-O in ONCC(F)(F)F 62.8, C-O in O=C(O)CCO 110.4
ΔH = 148.9 - 173.2 = -24.3 kcal/mol

O=C(CCO)NCC1CC1 + water (O) → O=C(CCO)NCO + cyclopropane (C1CC1)
Broken: C-C in O=C(CCO)NCC1CC1 92.8, O-H in water (O) 118.6
Formed: C-O in O=C(CCO)NCO 91.7, C-H in cyclopropane (C1CC1) 108.7
ΔH = 211.4 - 200.4 = 11.0 kcal/mol

O=C(CCO)NCCO + methane (C) → CC(O)CC(=O)NCCO + hydrogen ([H][H])
Broken: C-H in O=C(CCO)NCCO 93.9, C-H in methane (C) 104.7
Formed: C-C in CC(O)CC(=O)NCCO 86.7, H-H in hydrogen ([H][H]) 104.1
ΔH = 198.6 - 190.8 = 7.8 kcal/mol